Proton affinities, calculated (gas phase, 298.15 K, ±1.8 kJ/mol)

CCCNCF

ion formed	atom	proton affinity (kJ/mol)
CCC[NH2+]CF	N	885.1

CCCNCN

ion formed	atom	proton affinity (kJ/mol)
CCC[NH2+]CN	N	961.9
CCCNC[NH3+]	N	929.1

CCCNCN(C)C

ion formed	atom	proton affinity (kJ/mol)
CCCNC[NH+](C)C	N	974.7
CCC[NH2+]CN(C)C	N	959.8